Calculated isomers of C3H8O3SSi (gas phase, 298.15 K, ±1.5 kJ/mol)

isomer	relative enthalpy (kJ/mol)
CS(=O)(=O)C(=O)C[SiH3]	0.0
CS(=O)(=O)CC(=O)[SiH3]	25.1